## Calculated geometry and vibrations (gas phase, Å, at the energy minimum)

### NC[C@]1(NC(=O)[C@@H]2C[C@H]2NO)CC[C@H]2CNCC[C@H]2C1, C14H26N4O2

Vibrational wavenumbers, cm⁻¹: 19, 32, 59, 71, 73, 102, 110, 132, 167, 179, 196, 208, 225, 254, 258, 274, 293, 313, 332, 345, 368, 379, 394, 408, 421, 434, 473, 490, 498, 543, 595, 630, 632, 704, 757, 758, 784, 799, 845, 856, 875, 878, 880, 894, 920, 928, 934, 937, 953, 961, 978, 1004, 1018, 1026, 1032, 1040, 1069, 1075, 1083, 1094, 1099, 1109, 1120, 1126, 1144, 1156, 1174, 1175, 1184, 1205, 1212, 1223, 1239, 1240, 1266, 1283, 1307, 1316, 1331, 1342, 1347, 1354, 1360, 1368, 1376, 1378, 1386, 1393, 1397, 1410, 1419, 1427, 1434, 1478, 1480, 1487, 1491, 1496, 1496, 1503, 1507, 1514, 1517, 1551, 1655, 1725, 2994, 3009, 3018, 3023, 3030, 3033, 3034, 3044, 3045, 3063, 3070, 3076, 3089, 3090, 3096, 3106, 3154, 3156, 3179, 3259, 3492, 3496, 3507, 3590, 3633, 3838
Zero-point energy: 1079 kJ/mol
Entropy at 298.15 K (vibrations below 60 cm^-1 counted as 60): 602.7 J/(mol K)
Rotational constants (GHz): 0.693, 0.151, 0.138

46
C14H26N4O2
H -1.154 0.771 -1.806
H -1.468 -2.278 3.434
H 2.533 3.819 0.450
C 0.722 1.494 -2.578
C 0.644 0.929 0.298
H 1.672 1.071 -2.914
H -2.157 -5.444 0.810
H 0.948 -2.856 -1.317
H 1.087 0.513 1.204
C 0.993 2.611 -1.571
C 1.693 -0.996 -0.954
N -0.037 4.553 -0.358
H 2.524 1.620 -0.448
C 0.453 4.026 0.912
H -2.626 -2.552 0.586
H -0.355 3.441 1.358
O 0.416 -1.836 1.684
H -0.565 3.928 -2.273
H 2.320 -2.549 -2.119
H -3.444 -5.923 2.946
C -2.136 -2.763 2.740
C 0.403 -0.201 -0.709
N 1.442 -2.138 -1.831
H -0.333 1.329 0.579
C -1.598 -3.918 1.981
C 1.711 3.172 0.773
C -0.566 -1.819 0.954
H -0.251 -0.426 -2.740
H -1.075 2.875 -0.969
O -2.534 -5.936 2.644
H 1.993 2.754 1.742
C -0.153 0.380 -2.011
H -1.485 -1.170 -0.728
H 0.640 4.864 1.583
H 0.242 1.907 -3.468
C 1.535 2.046 -0.251
H 2.106 -1.273 0.018
H 0.645 5.205 -0.728
C -0.242 3.484 -1.330
H -0.573 -4.206 2.180
H 1.763 3.270 -1.991
N -0.634 -1.107 -0.198
H 2.412 -0.347 -1.451
C -1.795 -2.601 1.276
N -2.534 -4.938 1.604
H -3.185 -2.784 2.989

### NC[C@]1(NC(=O)[C@@H]2C[C@H]2NO)CC[C@H]2CNCC[C@@H]2C1, C14H26N4O2

Vibrational wavenumbers, cm⁻¹: 18, 36, 54, 64, 83, 95, 124, 129, 164, 182, 203, 210, 214, 241, 272, 286, 294, 304, 317, 339, 344, 355, 403, 428, 438, 478, 486, 493, 499, 514, 516, 592, 641, 714, 756, 765, 789, 792, 836, 850, 867, 876, 888, 904, 927, 935, 939, 947, 950, 963, 988, 989, 1019, 1028, 1051, 1062, 1071, 1074, 1098, 1099, 1106, 1118, 1121, 1126, 1142, 1146, 1166, 1176, 1188, 1199, 1214, 1225, 1236, 1244, 1278, 1290, 1300, 1308, 1319, 1334, 1347, 1355, 1359, 1367, 1373, 1380, 1385, 1391, 1399, 1406, 1408, 1415, 1435, 1478, 1479, 1485, 1486, 1492, 1495, 1497, 1501, 1508, 1509, 1552, 1665, 1731, 2964, 2986, 2998, 3004, 3009, 3012, 3021, 3024, 3028, 3053, 3058, 3070, 3077, 3088, 3106, 3124, 3153, 3156, 3184, 3259, 3491, 3506, 3523, 3607, 3623, 3838
Zero-point energy: 1077 kJ/mol
Entropy at 298.15 K (vibrations below 60 cm^-1 counted as 60): 603.7 J/(mol K)
Rotational constants (GHz): 0.469, 0.182, 0.152

46
C14H26N4O2
C 3.776 1.940 1.697
H 2.270 0.402 2.234
C 1.701 1.350 0.315
C -3.009 -1.800 0.457
H -2.470 -0.954 -2.084
C 4.068 0.672 0.985
H -1.780 3.043 -0.847
H -3.128 -1.646 1.533
N -2.621 -3.585 -1.255
H 4.089 2.010 2.727
H 6.429 -0.082 2.462
C -1.585 -1.321 -1.544
H 3.786 2.845 1.110
N 0.444 0.861 0.474
O 6.123 -0.240 1.567
H -2.024 -3.692 0.721
H -3.914 -1.415 -0.026
C -0.711 1.260 -0.334
H 4.500 -1.258 1.292
H -0.585 -3.201 -1.281
C -0.365 -0.571 -2.062
H -1.383 -3.041 -2.838
H -3.448 -3.358 -1.793
H -2.172 3.046 1.450
H 0.388 1.457 -2.173
C -0.955 2.766 -0.181
H -2.044 0.666 1.256
H -3.756 -3.836 0.469
H 0.531 -0.952 -1.563
N 4.698 -0.371 1.743
C -2.868 -3.290 0.152
C -1.798 -1.032 -0.059
C 2.651 0.976 1.402
C -1.489 -2.826 -1.774
C -0.491 0.927 -1.814
H -0.913 -1.408 0.471
H -0.062 3.282 -0.529
C -1.912 0.468 0.188
H -0.236 -0.757 -3.131
N -1.194 3.132 1.214
H -1.358 1.307 -2.362
H 4.278 0.738 -0.075
H -0.941 4.096 1.372
H -2.807 0.843 -0.320
O 2.060 2.017 -0.646
H 0.228 0.535 1.401

### NC[C@]1(N[C@H]2CCN[C@@H]2Cl)CCCO1, C9H18ClN3O

Vibrational wavenumbers, cm⁻¹: 24, 36, 79, 108, 124, 163, 183, 204, 226, 265, 276, 303, 346, 368, 402, 416, 486, 554, 595, 624, 658, 678, 712, 764, 783, 831, 846, 866, 874, 898, 927, 942, 948, 964, 996, 1007, 1026, 1044, 1052, 1085, 1099, 1115, 1143, 1167, 1181, 1196, 1203, 1230, 1240, 1249, 1269, 1274, 1275, 1291, 1314, 1323, 1332, 1351, 1367, 1377, 1388, 1400, 1430, 1459, 1496, 1496, 1500, 1507, 1514, 1528, 1529, 1647, 2990, 2994, 3018, 3055, 3066, 3076, 3090, 3107, 3109, 3117, 3120, 3130, 3136, 3204, 3510, 3513, 3580, 3603
Zero-point energy: 742 kJ/mol
Entropy at 298.15 K (vibrations below 60 cm^-1 counted as 60): 489.5 J/(mol K)
Rotational constants (GHz): 0.885, 0.469, 0.376

32
C9H18ClN3O
H -1.013 1.953 -1.485
H -1.057 -1.125 2.633
C -0.010 -0.734 -1.045
H 1.275 1.983 -2.276
H 0.982 0.588 -3.336
C -0.789 1.223 -2.262
H -2.115 -0.207 -1.233
H -1.377 -0.808 -2.713
C -0.602 0.321 1.106
H 1.862 -3.484 -1.086
H 2.398 -1.944 -1.039
C -1.181 -0.053 2.491
N 0.923 0.864 2.784
C 0.445 -2.089 -1.574
O 1.072 0.208 -1.297
H -1.254 1.546 -3.191
N 1.610 -2.542 -0.824
C 0.609 1.207 1.460
H -1.314 0.902 0.527
H -0.365 -2.805 -1.437
H -0.187 0.179 4.435
N -0.272 -0.872 0.355
C -1.211 -0.182 -1.835
Cl 0.073 3.006 1.292
H 0.628 -1.978 -2.649
C 0.716 1.056 -2.381
H 0.472 -1.407 0.789
C -0.339 0.721 3.505
H 1.438 1.141 0.771
H -0.788 1.694 3.728
H -2.240 0.180 2.567
H 1.612 1.457 3.222

### NC[C@]1(N[C@@H]2CCN[C@H]2Cl)CCCO1, C9H18ClN3O

Vibrational wavenumbers, cm⁻¹: 39, 51, 82, 101, 132, 149, 163, 206, 231, 233, 276, 298, 345, 356, 364, 438, 495, 577, 598, 618, 647, 713, 741, 766, 793, 811, 843, 856, 872, 889, 915, 934, 950, 958, 990, 1003, 1029, 1040, 1068, 1084, 1093, 1105, 1138, 1157, 1192, 1200, 1224, 1232, 1238, 1250, 1253, 1265, 1281, 1291, 1298, 1324, 1327, 1342, 1348, 1378, 1389, 1404, 1435, 1459, 1487, 1501, 1504, 1506, 1521, 1534, 1536, 1646, 2974, 2995, 3037, 3072, 3080, 3084, 3097, 3098, 3104, 3124, 3131, 3140, 3152, 3172, 3512, 3520, 3584, 3600
Zero-point energy: 742 kJ/mol
Entropy at 298.15 K (vibrations below 60 cm^-1 counted as 60): 492.5 J/(mol K)
Rotational constants (GHz): 1.167, 0.344, 0.325

32
C9H18ClN3O
H -2.141 -0.504 -2.046
H -1.214 0.941 -1.650
H 0.043 0.243 -3.583
H 1.877 -1.384 -2.376
C 1.642 1.317 2.600
Cl 0.334 3.922 1.307
O 0.646 -1.307 -0.754
H -0.365 -1.458 -3.293
C -1.152 -0.138 -1.780
C 0.177 1.257 0.636
C 1.626 0.974 1.096
C -0.681 -0.799 -0.472
H -2.536 -1.679 0.099
H 1.883 -0.062 0.899
N -0.721 0.110 0.645
H 2.323 2.148 2.796
H 1.935 0.476 3.223
H 0.118 2.248 3.711
C 1.135 -0.711 -1.950
N 0.249 1.683 2.885
C -1.516 -2.013 -0.088
H -1.383 2.347 1.757
H 2.324 1.612 0.558
C -0.098 -0.517 -2.817
N -1.522 -2.981 -1.174
H -0.604 -0.396 1.514
H -1.112 -2.411 0.852
H 1.620 0.246 -1.728
H 0.143 1.725 -0.343
H -2.135 -3.753 -0.953
C -0.309 2.218 1.712
H -0.589 -3.358 -1.282

### NC[C@]1(N[C@@H]2CCN[C@@H]2Cl)CCCO1, C9H18ClN3O

Vibrational wavenumbers, cm⁻¹: 34, 64, 76, 99, 120, 138, 168, 182, 215, 252, 297, 305, 313, 343, 388, 420, 469, 584, 610, 620, 636, 647, 687, 769, 787, 800, 845, 866, 876, 890, 916, 940, 951, 953, 1001, 1012, 1023, 1041, 1066, 1078, 1104, 1123, 1153, 1165, 1188, 1203, 1215, 1232, 1244, 1252, 1255, 1272, 1287, 1288, 1302, 1318, 1332, 1356, 1357, 1374, 1394, 1402, 1436, 1464, 1495, 1499, 1506, 1507, 1531, 1535, 1536, 1642, 3003, 3026, 3035, 3066, 3076, 3077, 3081, 3089, 3091, 3096, 3120, 3134, 3137, 3196, 3513, 3515, 3596, 3602
Zero-point energy: 741 kJ/mol
Entropy at 298.15 K (vibrations below 60 cm^-1 counted as 60): 494.6 J/(mol K)
Rotational constants (GHz): 1.011, 0.452, 0.373

32
C9H18ClN3O
C -0.068 0.899 -1.846
H 2.536 -1.268 -0.973
H -2.528 2.855 -2.497
H 1.805 -3.404 0.603
C 2.227 -1.334 0.070
H -0.539 -2.408 1.589
N -0.886 -0.279 0.288
H 2.210 0.742 2.534
C 0.434 -1.934 1.482
H -2.831 0.192 -1.266
H 0.666 -2.686 -0.541
N -0.646 1.928 -2.591
H 1.380 0.959 3.920
H -2.547 1.273 -3.288
H -2.917 1.737 -0.429
Cl -0.229 -0.786 -2.683
C -2.108 1.851 -2.473
C 0.293 -0.462 1.111
C 1.277 -2.491 0.340
H 3.116 -1.398 0.703
C 0.217 0.465 2.318
H -0.016 1.477 1.971
N 1.448 0.383 3.093
O 1.510 -0.141 0.408
H 0.973 -2.002 2.426
H -1.045 -1.103 -0.280
C -0.919 0.881 -0.569
H -0.290 2.038 -3.527
H -0.619 0.132 2.934
H -0.578 1.746 0.002
C -2.326 1.146 -1.124
H 0.999 0.990 -1.707

### NCC1(NO)CCCCC1, C7H16N2O

Vibrational wavenumbers, cm⁻¹: 106, 115, 169, 172, 239, 250, 293, 309, 313, 344, 366, 407, 445, 507, 542, 606, 742, 790, 830, 843, 863, 905, 919, 943, 952, 967, 1019, 1046, 1058, 1078, 1099, 1112, 1130, 1179, 1191, 1226, 1284, 1298, 1309, 1318, 1352, 1362, 1369, 1376, 1391, 1398, 1409, 1414, 1481, 1486, 1489, 1493, 1502, 1509, 1527, 1662, 2998, 3011, 3011, 3024, 3035, 3042, 3064, 3073, 3081, 3089, 3092, 3101, 3444, 3524, 3610, 3843
Zero-point energy: 625 kJ/mol
Entropy at 298.15 K (vibrations below 60 cm^-1 counted as 60): 408.9 J/(mol K)
Rotational constants (GHz): 1.950, 1.055, 0.886

26
C7H16N2O
H 2.391 -0.716 -2.882
C -1.878 0.404 0.915
H -2.074 -0.644 1.149
H 0.243 -0.733 2.293
H -1.838 0.061 -1.226
H -1.464 0.916 2.974
C 0.823 0.105 -1.848
C 1.043 0.384 0.643
H -1.430 -2.636 -0.827
N 0.045 -1.601 -0.241
H 0.860 1.186 -2.018
C -0.987 1.001 1.997
H 1.283 1.427 0.408
H 1.988 -0.165 0.661
C 0.164 -0.157 -0.489
H -0.850 2.070 1.801
H 0.975 -1.972 -0.429
H -1.080 1.559 -0.709
H -2.842 0.916 0.891
C 0.373 0.313 2.012
H 0.187 -0.330 -2.618
O -0.734 -2.185 -1.308
H 1.023 0.772 2.759
C -1.211 0.504 -0.452
H 2.853 0.058 -1.534
N 2.136 -0.538 -1.922